Distorted molecules, calculated positions (Å) and forces (eV/Å, ±0.009). Atoms in the order of the SMILES, hydrogens last

C(=N/C[C@H]1CO1)/c1ccco1:

Energy above the relaxed shape: 0.342 eV

Positions:
C1 0.666 1.443 -0.354
N2 -0.494 1.198 -0.826
C3 -1.199 0.013 -0.377
C4 -2.510 -0.090 -1.099
C5 -2.656 -0.945 -2.270
O6 -3.163 -1.355 -0.993
C7 1.441 0.694 0.619
C8 1.288 -0.441 1.372
C9 2.484 -0.586 2.134
C10 3.276 0.462 1.795
O11 2.715 1.186 0.956
H12 1.168 2.336 -0.714
H13 -1.386 0.066 0.702
H14 -0.617 -0.895 -0.566
H15 -3.165 0.768 -1.004
H16 -3.415 -0.721 -3.009
H17 -1.798 -1.507 -2.620
H18 0.437 -1.094 1.388
H19 2.720 -1.365 2.837
H20 4.258 0.770 2.102

Forces:
C1 0.515 0.186 0.152
N2 -0.025 -0.050 0.026
C3 -0.014 0.015 0.020
C4 0.010 0.015 0.002
C5 -0.002 -0.011 -0.037
O6 0.000 0.002 0.001
C7 0.714 -0.288 0.602
C8 0.195 -0.081 0.161
C9 -0.216 -0.914 0.542
C10 1.760 -2.823 3.053
O11 -2.995 4.106 -4.676
H12 -0.004 0.039 -0.027
H13 0.006 -0.004 -0.011
H14 0.003 -0.017 -0.001
H15 0.002 -0.008 0.003
H16 0.020 -0.007 0.018
H17 -0.019 0.009 0.009
H18 0.007 -0.015 0.019
H19 -0.057 -0.011 -0.020
H20 0.102 -0.146 0.167

O=CC[C@H](CO)N=O:

Energy above the relaxed shape: 1.077 eV

Positions:
O1 1.297 1.550 -0.686
C2 1.210 0.426 -1.131
C3 -0.080 -0.352 -1.115
C4 -0.573 -0.716 0.282
C5 -0.608 0.464 1.276
O6 -1.220 1.594 0.710
N7 0.385 -1.770 0.888
O8 1.340 -1.905 0.441
H9 2.087 -0.058 -1.584
H10 -0.846 0.277 -1.569
H11 0.027 -1.259 -1.708
H12 -1.575 -1.142 0.218
H13 -1.184 0.172 2.150
H14 0.411 0.688 1.598
H15 -0.541 2.015 0.167

Forces:
O1 0.038 0.078 0.044
C2 -0.098 -0.068 -0.071
C3 -0.088 0.189 -0.068
C4 0.461 0.423 -0.482
C5 0.115 -0.364 -0.100
O6 -0.006 0.098 -0.010
N7 -15.395 1.456 8.157
O8 14.708 -1.596 -7.508
H9 0.011 0.010 -0.014
H10 0.029 0.002 -0.064
H11 0.008 -0.015 -0.027
H12 0.195 -0.266 0.086
H13 0.012 0.016 -0.002
H14 0.031 0.050 0.052
H15 -0.024 -0.013 0.009